Interaction energies (calculated, gas phase, molecules kept rigid in the shapes that they have in contact, zero with the same shapes far apart, ±0.1 kcal/mol)

CCC[C@@H](N)O and c1ccsc1, C···S

| distance (Å) | energy (kcal/mol) |
| --- | --- |
| 3.37 | -1.8 |
| 3.57 | -3.5 |
| 3.77 | -3.9 |
| 3.97 | -3.7 |
| 4.17 | -3.2 |
| 4.47 | -2.5 |
| 4.77 | -1.9 |
| 5.27 | -1.1 |
| 5.77 | -0.7 |
| 6.77 | -0.3 |
| 7.77 | -0.2 |
| 9.77 | -0.1 |

CC(=O)CC=N and NC=O, N···H

| distance (Å) | energy (kcal/mol) |
| --- | --- |
| 1.61 | -5.9 |
| 1.81 | -10.6 |
| 2.01 | -11.7 |
| 2.21 | -11.1 |
| 2.41 | -9.8 |
| 2.71 | -7.8 |
| 3.01 | -6.0 |
| 3.51 | -3.8 |
| 4.01 | -2.5 |
| 5.01 | -1.2 |
| 6.01 | -0.6 |
| 8.01 | -0.3 |

CC[C@@H](C)SC and C#C, S···H

| distance (Å) | energy (kcal/mol) |
| --- | --- |
| 2.34 | -1.6 |
| 2.54 | -2.7 |
| 2.74 | -3.0 |
| 2.94 | -2.9 |
| 3.14 | -2.6 |
| 3.44 | -2.0 |
| 3.74 | -1.5 |
| 4.24 | -1.0 |
| 4.74 | -0.6 |
| 5.74 | -0.3 |
| 6.74 | -0.1 |
| 8.74 | 0.0 |

[C-]#[N+]CC1CC1 and Cc1ccccc1, C···C

| distance (Å) | energy (kcal/mol) |
| --- | --- |
| 3.16 | -3.0 |
| 3.36 | -5.5 |
| 3.56 | -6.0 |
| 3.76 | -5.7 |
| 3.96 | -5.1 |
| 4.26 | -3.9 |
| 4.56 | -3.0 |
| 5.06 | -1.8 |
| 5.56 | -1.1 |
| 6.56 | -0.4 |
| 7.56 | -0.2 |
| 9.56 | 0.0 |

[C-]#[N+]CC(=C)C and Fc1ccccc1, N···C

| distance (Å) | energy (kcal/mol) |
| --- | --- |
| 2.96 | -2.5 |
| 3.16 | -4.9 |
| 3.36 | -5.4 |
| 3.56 | -5.1 |
| 3.76 | -4.5 |
| 4.06 | -3.5 |
| 4.36 | -2.7 |
| 4.86 | -1.6 |
| 5.36 | -1.0 |
| 6.36 | -0.5 |
| 7.36 | -0.3 |
| 9.36 | -0.1 |

C=CC(=C)CN and CNC(C)=O, N···H

| distance (Å) | energy (kcal/mol) |
| --- | --- |
| 1.58 | -4.7 |
| 1.78 | -10.0 |
| 1.98 | -11.2 |
| 2.18 | -10.6 |
| 2.38 | -9.2 |
| 2.68 | -7.0 |
| 2.98 | -5.1 |
| 3.48 | -3.0 |
| 3.98 | -1.8 |
| 4.98 | -0.7 |
| 5.98 | -0.3 |
| 7.98 | -0.1 |